Conformers of CO[C@H]1C[C@H]1C(F)F, computed (gas phase, atoms numbered as in the SMILES, hydrogens last, ±0.1 kcal/mol)

| conformer | shape | energy above the lowest (kcal/mol) |
| --- | --- | --- |
| 1 | C1-O2-C3-C4 -159°; C4-C5-C6-F7 160° | 0.00 |
| 2 | C1-O2-C3-C4 83°; C4-C5-C6-F7 161° | 0.64 |
| 3 | C1-O2-C3-C4 80°; C4-C5-C6-F7 -114° | 2.34 |
| 4 | C1-O2-C3-C4 -158°; C4-C5-C6-F7 29° | 2.75 |

16
CO[C@H]1C[C@H]1C(F)F conformer 1, 0.00 kcal/mol
C 0.03 1.86 1.10
O 0.19 1.39 -0.23
C -0.73 0.41 -0.54
C -0.38 -0.48 -1.67
C -0.39 -1.04 -0.26
C 0.93 -1.36 0.35
F 0.82 -1.41 1.71
F 1.35 -2.59 -0.04
H 0.17 1.06 1.82
H 0.78 2.63 1.26
H -0.96 2.30 1.24
H -1.77 0.69 -0.40
H -1.15 -0.80 -2.35
H 0.59 -0.32 -2.11
H -1.18 -1.71 0.02
H 1.70 -0.64 0.10

16
CO[C@H]1C[C@H]1C(F)F conformer 2, 0.64 kcal/mol
C 1.14 1.81 -0.97
O 0.28 1.23 -0.01
C -0.50 0.22 -0.56
C 0.10 -1.15 -0.70
C -0.95 -0.86 0.36
C -0.52 -0.82 1.78
F -1.44 -0.17 2.53
F -0.44 -2.09 2.28
H 1.82 1.06 -1.39
H 0.56 2.26 -1.79
H 1.71 2.58 -0.47
H -1.20 0.56 -1.32
H 1.12 -1.26 -0.34
H -0.17 -1.77 -1.53
H -1.94 -1.27 0.21
H 0.44 -0.34 1.93

16
CO[C@H]1C[C@H]1C(F)F conformer 3, 2.34 kcal/mol
C -0.33 -1.02 2.06
O -0.80 -0.34 0.92
C 0.10 0.64 0.50
C 1.30 0.24 -0.30
C 0.12 0.92 -0.96
C -0.79 0.14 -1.86
F -0.66 0.61 -3.14
F -0.47 -1.18 -1.91
H 0.62 -1.52 1.86
H -0.20 -0.34 2.90
H -1.09 -1.76 2.31
H 0.20 1.48 1.18
H 2.21 0.80 -0.20
H 1.41 -0.82 -0.51
H 0.23 1.95 -1.27
H -1.84 0.21 -1.59

16
CO[C@H]1C[C@H]1C(F)F conformer 4, 2.75 kcal/mol
C 1.36 1.15 -1.25
O 1.33 -0.10 -0.58
C 0.09 -0.71 -0.68
C -0.23 -1.73 0.35
C -1.01 -0.43 0.32
C -0.87 0.54 1.45
F 0.34 0.47 2.05
F -1.01 1.82 0.99
H 1.12 1.03 -2.31
H 0.66 1.85 -0.81
H 2.37 1.53 -1.16
H -0.25 -0.89 -1.70
H 0.49 -1.82 1.14
H -0.74 -2.64 0.06
H -2.02 -0.46 -0.07
H -1.63 0.39 2.21